## Proton affinities (calculated, gas phase, 298.15 K, ±0.5 kcal/mol)

### NS(=O)(=O)c1cnc[nH]1

ion formed: atom | proton affinity (kcal/mol)
NS(=O)(=O)c1c[nH+]c[nH]1: N | 219.0
NS(=O)(=[OH+])c1cnc[nH]1: O | 189.3

### NS(=O)(=O)c1cncc(O)n1

NS(=O)(=O)c1c[nH+]cc(O)n1: N | 206.8
NS(=O)(=O)c1cncc(O)[nH+]1: N | 203.5
NS(=O)(=[OH+])c1cncc(O)n1: O | 190.1
NS(=O)(=O)c1cncc([OH2+])n1: O | 162.2

### NS(=O)(=O)c1cncnc1

NS(=O)(=O)c1cnc[nH+]c1: N | 207.0
NS(=O)(=[OH+])c1cncnc1: O | 184.2

### NS(=O)(=O)c1cncnc1C(=O)Nc1cncc2cncnc12

NS(=O)(=O)c1cncnc1C(=O)Nc1cncc2cnc[nH+]c12: N | 222.1
NS(=O)(=O)c1cncnc1C(=O)Nc1c[nH+]cc2cncnc12: N | 219.5
NS(=O)(=O)c1cnc[nH+]c1C(=O)Nc1cncc2cncnc12: N | 211.9
NS(=O)(=O)c1cncnc1C(=O)Nc1cncc2c[nH+]cnc12: N | 210.1
NS(=O)(=O)c1c[nH+]cnc1C(=O)Nc1cncc2cncnc12: N | 207.2

### NS(=O)(=O)c1cnnnc1C(=O)Nc1nccs1

NS(=O)(=O)c1cnnnc1C(=O)Nc1[nH+]ccs1: N | 217.1
NS(=O)(=O)c1cnnnc1C(=[OH+])Nc1nccs1: O | 207.0
NS(=O)(=O)c1cnn[nH+]c1C(=O)Nc1nccs1: N | 205.8
NS(=O)(=O)c1cn[nH+]nc1C(=O)Nc1nccs1: N | 204.8
NS(=O)(=O)c1c[nH+]nnc1C(=O)Nc1nccs1: N | 201.9

### NS(=O)(=O)c1cocn1

NS(=O)(=O)c1coc[nH+]1: N | 202.9
NS(=O)(=[OH+])c1cocn1: O | 189.8

### NS(=O)(=O)c1csnn1

NS(=O)(=O)c1csn[nH+]1: N | 202.2
NS(=O)(=O)c1cs[nH+]n1: N | 195.0
NS(=O)(=[OH+])c1csnn1: O | 186.9

### NS(=O)(=O)c1n[nH]c(S(=O)(=O)Nc2nsc(C(F)F)n2)n1

NS(=O)(=O)c1n[nH]c(S(=O)(=O)Nc2nsc(C(F)F)n2)[nH+]1: N | 210.5
NS(=O)(=O)c1n[nH]c(S(=O)(=O)Nc2nsc(C(F)F)[nH+]2)n1: N | 209.4
NS(=O)(=O)c1n[nH]c(S(=O)(=O)Nc2nc(C(F)F)s[nH+]2)n1: N | 206.9
NS(=O)(=O)c1nc(S(=O)(=O)Nc2nsc(C(F)F)n2)[nH][nH+]1: N | 200.2
NS(=O)(=[OH+])c1n[nH]c(S(=O)(=O)Nc2nsc(C(F)F)n2)n1: O | 192.8